Computed positions (pm), a relaxed molecule. Atoms in the order of the SMILES, hydrogens last

O=C=C(C[N+](=O)[O-])C1CCC1:

O1: at (-118.9, 144.0, 268.2)
C2: at (-111.3, 98.9, 161.5)
C3: at (-104.7, 44.4, 41.5)
C4: at (-179.7, 107.6, -70.1)
N5: at (-84.8, 181.9, -162.4)
O6: at (-76.0, 142.0, -277.5)
O7: at (-23.6, 275.9, -114.8)
C8: at (-11.3, -69.9, 14.4)
C9: at (124.0, -42.6, -56.7)
C10: at (185.9, -152.8, 31.8)
C11: at (68.5, -133.4, 130.2)
H12: at (-250.8, 182.5, -36.3)
H13: at (-228.3, 34.1, -133.6)
H14: at (-65.7, -147.7, -39.9)
H15: at (128.0, -54.2, -164.8)
H16: at (161.7, 55.9, -29.4)
H17: at (286.4, -136.7, 69.7)
H18: at (181.1, -250.2, -16.6)
H19: at (93.6, -58.8, 205.8)
H20: at (25.9, -220.7, 179.0)

Bonds of each atom but hydrogen, with their lengths:
O1: C2 116.1
C2: O1 116.1, C3 132.0
C3: C2 132.0, C4 148.6, C8 150.1
C4: C3 148.6, N5 151.8, H12 108.7, H13 108.6
N5: C4 151.8, O6 122.1, O7 121.8
O6: N5 122.1
O7: N5 121.8
C8: C3 150.1, C9 155.3, C11 154.3, H14 109.4
C9: C8 155.3, C10 154.3, H15 108.8, H16 108.9
C10: C9 154.3, C11 154.4, H17 108.6, H18 108.9
C11: C8 154.3, C10 154.4, H19 109.1, H20 108.7